Computed bonds broken and formed (isolated molecules, 298.15 K, bond dissociation enthalpies in kcal/mol, from a machine-learned potential, ±0.5 kcal/mol):

NCCSC[N+](=O)[O-] + ClCl (chlorine) -> NCl + O=[N+]([O-])CSCCCl; broken N-C in NCCSC[N+](=O)[O-] 85.7, Cl-Cl in ClCl (chlorine) 57.8; formed N-Cl in NCl 61.3, C-Cl in O=[N+]([O-])CSCCCl 82.3; ΔH 143.5 - 143.6 = -0.1 kcal/mol